**Electron affinities of radicals (computed, gas phase, 298.15 K, from a machine-learned potential, ±1.8 kJ/mol)**

radical	anion	electron affinity (kJ/mol)
NC(=O)[CH]CO	NC(=O)[CH-]CO	176
NC(=O)[CH]CCCl	NC(=O)[CH-]CCCl	179
NC(=O)[CH]CF	NC(=O)[CH-]CF	193
NC(=O)[CH]CON=O	NC(=O)[CH-]CON=O	214
NC(=O)CC[O]	NC(=O)CC[O-]	269
[NH]C(=O)CCCCl	[NH-]C(=O)CCCCl	296
[NH]C(=O)CCF	[NH-]C(=O)CCF	297
[NH]C(=O)CCCl	[NH-]C(=O)CCCl	305
[NH]C(=O)CCON=O	[NH-]C(=O)CCON=O	311
[NH]C(=O)CCO	[NH-]C(=O)CCO	316
NC(=O)CCP([O])(=O)O	NC(=O)CCP(=O)([O-])O	443